Heats of reaction, computed (gas phase, 298.15 K, from a machine-learned potential, ±0.6 kcal/mol)

reaction: type | reaction enthalpy (kcal/mol)
- NC(=O)C1CCCC1CO + chlorine (ClCl) → NC(=O)C1(Cl)CCCC1CO + hydrogen chloride (Cl): chlorination of a saturated carbon | -30.3
- NC(=O)C1CCCC1CO + methane (C) → CC1CCCC1CO + formamide (NC=O): exchange of groups with methane | 12.6
- NC(=O)C1CCCC1CO + chlorine (ClCl) → NC(=O)C1CC(Cl)CC1CO + hydrogen chloride (Cl): chlorination of a saturated carbon | -30.3
- NC(=O)C1CCCC1CO → NC(=O)C1CCCC1C=O + hydrogen ([H][H]): loss of hydrogen from the alcohol | 17.7
- NC(=O)C1CCCC1CO + methane (C) → CC1CCCC1C(N)=O + methanol (CO): exchange of groups with methane | 8.7
- NC(=O)C1CCCC1CO → C=C1CCCC1C(N)=O + water (O): loss of water | 9.5
- NC(=O)C1CCCC1CO + water (O) → ammonia (N) + O=C(O)C1CCCC1CO: hydrolysis of the C(=O)-N bond | 2.7
- NC(=O)C1CCCC1F + chlorine (ClCl) → NC(=O)C1(Cl)CCCC1F + hydrogen chloride (Cl): chlorination of a saturated carbon | -29.2
- NC(=O)C1CCCC1F + chlorine (ClCl) → NC(=O)C1CC(Cl)CC1F + hydrogen chloride (Cl): chlorination of a saturated carbon | -30.3
- NC(=O)C1CCCC1F + water (O) → ammonia (N) + O=C(O)C1CCCC1F: hydrolysis of the C(=O)-N bond | 1.3
- NC(=O)C1CCCC1F + methane (C) → CC1CCCC1F + formamide (NC=O): exchange of groups with methane | 8.5
- NC(=O)C1CCCC1N + chlorine (ClCl) → NC(=O)C1CCC(Cl)C1N + hydrogen chloride (Cl): chlorination of a saturated carbon | -32.3
- NC(=O)C1CCCC1N + water (O) → ammonia (N) + NC1CCCC1C(=O)O: hydrolysis of the C(=O)-N bond | 2.3
- NC(=O)C1CCCC1N + methane (C) → CC1CCCC1N + formamide (NC=O): exchange of groups with methane | 11.7
- NC(=O)C1CCCC1N + chlorine (ClCl) → NC(=O)C1(Cl)CCCC1N + hydrogen chloride (Cl): chlorination of a saturated carbon | -30.7
- NC(=O)C1CCCC1OS(=O)(=O)O + chlorine (ClCl) → NC(=O)C1CC(Cl)CC1OS(=O)(=O)O + hydrogen chloride (Cl): chlorination of a saturated carbon | -29.5
- NC(=O)C1CCCC1OS(=O)(=O)O + chlorine (ClCl) → NC(=O)C1CCC(Cl)C1OS(=O)(=O)O + hydrogen chloride (Cl): chlorination of a saturated carbon | -29.0
- NC(=O)C1CCCC1OS(=O)(=O)O + methane (C) → CC1CCCC1OS(=O)(=O)O + formamide (NC=O): exchange of groups with methane | 14.5
- NC(=O)C1CCCC1OS(=O)(=O)O + water (O) → ammonia (N) + O=C(O)C1CCCC1OS(=O)(=O)O: hydrolysis of the C(=O)-N bond | 4.0
- NC(=O)C1CCCC1OS(=O)(=O)O + water (O) → NC(=O)C1CCCC1O + O=S(=O)(O)O: hydrolysis of the sulfonate or sulfate | 9.8